Calculated electron affinities of radicals (isolated molecules, 298.15 K, ±0.5 kcal/mol)

radical	anion	electron affinity (kcal/mol)
C=C[C](O)C(=O)OCC	C=C[C-](O)C(=O)OCC	32.3
C=CC([O])C(=O)OCC	C=CC([O-])C(=O)OCC	57.6